Calculated positions (Å), relaxed positions (Å), forces (eV/Å, ±0.009) and work on the way back, half of force times distance (eV), distorted molecules. Atoms in the order of the SMILES, hydrogens last

## N#CCC=[N+]=[N-]

| atom | x (Å) | y (Å) | z (Å) | x0 (Å) | y0 (Å) | z0 (Å) | Fx (eV/Å) | Fy (eV/Å) | Fz (eV/Å) | work (eV) |
| --- | --- | --- | --- | --- | --- | --- | --- | --- | --- | --- |
| N1 | 2.476 | 1.141 | 0.177 | 2.475 | 1.147 | 0.147 | -0.895 | -0.493 | 0.274 | -0.005 |
| C2 | 1.457 | 0.652 | 0.460 | 1.455 | 0.680 | 0.424 | 1.731 | 1.021 | -0.426 | 0.020 |
| C3 | 0.180 | 0.068 | 0.773 | 0.160 | 0.068 | 0.759 | -1.478 | 1.278 | -1.233 | 0.023 |
| C4 | -0.405 | -0.692 | -0.371 | -0.431 | -0.717 | -0.373 | -0.019 | -1.174 | -0.666 | 0.016 |
| N5 | -1.302 | -0.158 | -1.147 | -1.301 | -0.144 | -1.148 | 2.074 | -0.919 | 1.883 | -0.006 |
| N6 | -2.085 | 0.338 | -1.764 | -2.087 | 0.358 | -1.799 | -2.024 | 1.192 | -1.685 | 0.043 |
| H7 | 0.273 | -0.568 | 1.581 | 0.308 | -0.581 | 1.622 | 0.325 | -1.373 | 1.765 | 0.051 |
| H8 | -0.526 | 0.856 | 1.098 | -0.522 | 0.858 | 1.069 | 0.410 | -0.240 | -0.220 | 0.004 |
| H9 | -0.075 | -1.690 | -0.688 | -0.059 | -1.671 | -0.701 | -0.123 | 0.709 | 0.309 | 0.004 |

Sum of the work: 0.149 eV. Energy above the relaxed shape: 0.146 eV

## CP(C)/C=C\OCc1ccc(N)cc1

| atom | x (Å) | y (Å) | z (Å) | x0 (Å) | y0 (Å) | z0 (Å) | Fx (eV/Å) | Fy (eV/Å) | Fz (eV/Å) | work (eV) |
| --- | --- | --- | --- | --- | --- | --- | --- | --- | --- | --- |
| C1 | 0.678 | -3.625 | -0.895 | 0.582 | -3.667 | -0.926 | -8.574 | 0.381 | -0.300 | 0.408 |
| P2 | -0.086 | -1.883 | -0.159 | 0.008 | -2.014 | -0.362 | 0.363 | -3.015 | -3.248 | 0.544 |
| C3 | 0.736 | -0.937 | -1.513 | 0.933 | -0.977 | -1.567 | 3.298 | -1.275 | -1.814 | 0.399 |
| C4 | 1.114 | -1.902 | 1.111 | 1.122 | -1.857 | 1.064 | 3.963 | -1.808 | -0.148 | -0.021 |
| C5 | 1.083 | -1.613 | 2.404 | 0.993 | -1.289 | 2.273 | -13.654 | 4.034 | -6.438 | 1.690 |
| O6 | 0.145 | -0.443 | 2.959 | -0.012 | -0.602 | 2.857 | -0.045 | -3.841 | -2.103 | 0.416 |
| C7 | -1.283 | -0.304 | 2.070 | -1.173 | -0.279 | 2.100 | 6.118 | 5.440 | 2.737 | 0.446 |
| C8 | -0.890 | 0.824 | 1.117 | -0.920 | 0.772 | 1.052 | -1.462 | 0.402 | -2.990 | 0.109 |
| C9 | -1.753 | 0.900 | -0.144 | -1.768 | 0.875 | -0.048 | 0.832 | -3.226 | 6.899 | 0.365 |
| C10 | -1.685 | 1.854 | -1.033 | -1.579 | 1.854 | -1.012 | 2.105 | 1.283 | -1.137 | 0.100 |
| C11 | -0.567 | 2.570 | -0.792 | -0.518 | 2.756 | -0.903 | 1.668 | 7.032 | -3.703 | 0.900 |
| N12 | -0.237 | 3.758 | -1.963 | -0.275 | 3.692 | -1.912 | 1.932 | -1.149 | 4.076 | 0.105 |
| C13 | 0.232 | 2.651 | 0.338 | 0.338 | 2.651 | 0.194 | 3.894 | 4.394 | -3.609 | 0.466 |
| C14 | 0.282 | 1.801 | 1.280 | 0.132 | 1.675 | 1.161 | -8.484 | -7.319 | 0.164 | 1.088 |
| H15 | 0.201 | -3.807 | -1.956 | 0.164 | -3.873 | -1.912 | 1.024 | 0.269 | 2.113 | 0.019 |
| H16 | 0.283 | -4.364 | -0.160 | 0.228 | -4.433 | -0.238 | 0.332 | 0.179 | -0.799 | 0.016 |
| H17 | 1.645 | -3.628 | -0.888 | 1.670 | -3.720 | -0.987 | 5.695 | 0.337 | -0.136 | 0.062 |
| H18 | 0.673 | 0.093 | -1.211 | 0.823 | 0.073 | -1.296 | 0.036 | 0.669 | -0.571 | 0.020 |
| H19 | 0.430 | -1.152 | -2.683 | 0.510 | -1.121 | -2.562 | 0.301 | 0.555 | 3.317 | 0.221 |
| H20 | 1.964 | -1.246 | -1.478 | 1.992 | -1.235 | -1.588 | -3.216 | 0.921 | -0.132 | -0.033 |
| H21 | 2.240 | -2.411 | 0.843 | 2.098 | -2.320 | 0.930 | -3.110 | 1.183 | 0.589 | 0.300 |
| H22 | 1.840 | -1.526 | 2.822 | 1.818 | -1.348 | 2.972 | 11.973 | 0.724 | 7.844 | 0.521 |
| H23 | -1.754 | 0.002 | 2.950 | -1.876 | 0.090 | 2.847 | -1.685 | 0.393 | 0.760 | 0.081 |
| H24 | -1.441 | -1.201 | 1.710 | -1.592 | -1.176 | 1.641 | -1.387 | -4.110 | -1.806 | 0.116 |
| H25 | -2.518 | 0.180 | -0.176 | -2.578 | 0.165 | -0.165 | -0.852 | -1.022 | -0.071 | 0.033 |
| H26 | -2.185 | 1.863 | -1.951 | -2.242 | 1.909 | -1.865 | -0.874 | 0.233 | -1.019 | -0.014 |
| H27 | 0.417 | 4.601 | -1.461 | 0.232 | 4.505 | -1.603 | -3.223 | -2.849 | -1.910 | 0.570 |
| H28 | -1.156 | 3.962 | -2.362 | -1.094 | 3.953 | -2.436 | 0.608 | 0.887 | 0.522 | -0.004 |
| H29 | 1.181 | 3.242 | 0.420 | 1.172 | 3.335 | 0.286 | -1.207 | 0.624 | -1.206 | 0.115 |
| H30 | 0.704 | 1.405 | 2.067 | 0.808 | 1.607 | 2.003 | 3.627 | -0.326 | 4.117 | 0.024 |

Sum of the work: 9.063 eV. Energy above the relaxed shape: 10.118 eV

## C[S@](=O)C/C(O)=C\Br

| atom | x (Å) | y (Å) | z (Å) | x0 (Å) | y0 (Å) | z0 (Å) | Fx (eV/Å) | Fy (eV/Å) | Fz (eV/Å) | work (eV) |
| --- | --- | --- | --- | --- | --- | --- | --- | --- | --- | --- |
| C1 | 1.483 | -0.582 | -0.935 | 1.549 | -0.546 | -0.974 | 3.710 | 2.408 | -0.909 | 0.183 |
| S2 | 0.421 | 0.695 | -1.615 | 0.433 | 0.724 | -1.561 | 0.321 | 2.392 | 3.218 | 0.123 |
| O3 | 0.846 | 2.057 | -0.861 | 0.884 | 2.010 | -0.943 | -0.673 | -2.884 | -2.012 | 0.137 |
| C4 | -1.040 | 0.194 | -0.584 | -1.029 | 0.225 | -0.603 | 0.009 | 4.179 | -0.997 | 0.074 |
| C5 | -0.777 | 0.269 | 0.841 | -0.764 | 0.265 | 0.865 | 1.148 | 2.190 | 1.139 | 0.017 |
| O6 | -0.375 | 1.517 | 1.440 | -0.408 | 1.471 | 1.373 | -0.821 | -2.110 | -2.038 | 0.130 |
| C7 | -0.834 | -0.752 | 1.651 | -0.864 | -0.776 | 1.696 | -0.550 | -1.883 | 1.292 | 0.060 |
| Br8 | -1.405 | -2.517 | 1.088 | -1.411 | -2.491 | 1.152 | 0.355 | 0.882 | 0.405 | 0.023 |
| H9 | 1.212 | -1.539 | -1.232 | 1.180 | -1.517 | -1.301 | -0.839 | -1.704 | -0.601 | 0.015 |
| H10 | 2.526 | -0.344 | -1.466 | 2.516 | -0.337 | -1.424 | -2.072 | -0.572 | 1.270 | 0.035 |
| H11 | 1.626 | -0.511 | 0.149 | 1.613 | -0.501 | 0.111 | -0.308 | 0.208 | -0.342 | 0.010 |
| H12 | -1.776 | 1.005 | -0.827 | -1.786 | 0.962 | -0.873 | 0.424 | -0.785 | -0.031 | 0.015 |
| H13 | -1.347 | -0.710 | -0.945 | -1.336 | -0.760 | -0.946 | -0.945 | -2.411 | -0.640 | 0.055 |
| H14 | 0.065 | 1.915 | 0.649 | 0.086 | 1.951 | 0.679 | 0.254 | 0.537 | 0.408 | 0.018 |
| H15 | -0.678 | -0.592 | 2.712 | -0.662 | -0.680 | 2.750 | -0.010 | -0.443 | -0.163 | 0.016 |

Sum of the work: 0.915 eV. Energy above the relaxed shape: 0.968 eV

## C=C(CO/C=C\Cl)c1ccc(C)cc1

| atom | x (Å) | y (Å) | z (Å) | x0 (Å) | y0 (Å) | z0 (Å) | Fx (eV/Å) | Fy (eV/Å) | Fz (eV/Å) | work (eV) |
| --- | --- | --- | --- | --- | --- | --- | --- | --- | --- | --- |
| C1 | 1.897 | -0.110 | 2.344 | 1.897 | -0.110 | 2.344 | -0.014 | 0.046 | 0.009 | 0.000 |
| C2 | 0.765 | 0.252 | 1.724 | 0.765 | 0.252 | 1.724 | 0.200 | -0.076 | 0.021 | 0.000 |
| C3 | 0.011 | 1.451 | 2.232 | 0.011 | 1.451 | 2.232 | 0.019 | 0.008 | -0.008 | 0.000 |
| O4 | -0.373 | 2.354 | 1.198 | -0.373 | 2.354 | 1.198 | -0.012 | 0.016 | -0.008 | 0.000 |
| C5 | 0.661 | 2.911 | 0.531 | 0.661 | 2.911 | 0.531 | -0.017 | -0.006 | 0.011 | 0.000 |
| C6 | 0.499 | 3.599 | -0.596 | 0.499 | 3.599 | -0.596 | -0.015 | -0.013 | 0.004 | 0.000 |
| Cl7 | -1.038 | 3.808 | -1.337 | -1.038 | 3.808 | -1.337 | 0.000 | 0.008 | -0.003 | 0.000 |
| C8 | 0.195 | -0.495 | 0.584 | 0.195 | -0.495 | 0.584 | -1.491 | 0.625 | 0.376 | 0.000 |
| C9 | 1.011 | -1.266 | -0.251 | 1.011 | -1.266 | -0.251 | -0.354 | 0.035 | -0.023 | 0.000 |
| C10 | 0.475 | -1.984 | -1.309 | 0.475 | -1.984 | -1.309 | 0.015 | 0.002 | 0.013 | 0.000 |
| C11 | -0.894 | -1.954 | -1.580 | -0.894 | -1.954 | -1.580 | 0.071 | 0.185 | 0.237 | 0.000 |
| C12 | -1.474 | -2.749 | -2.714 | -1.474 | -2.749 | -2.714 | -0.062 | 0.016 | 0.024 | 0.000 |
| C13 | -1.703 | -1.167 | -0.763 | -1.703 | -1.167 | -0.763 | -0.232 | 1.045 | 1.291 | 0.000 |
| C14 | -1.223 | -0.395 | 0.344 | -1.171 | -0.444 | 0.296 | 4.211 | -3.986 | -3.930 | 0.301 |
| H15 | 2.296 | 0.482 | 3.156 | 2.296 | 0.482 | 3.156 | 0.000 | -0.013 | 0.001 | 0.000 |
| H16 | 2.433 | -1.009 | 2.075 | 2.433 | -1.009 | 2.075 | -0.003 | 0.008 | 0.002 | 0.000 |
| H17 | -0.928 | 1.154 | 2.696 | -0.928 | 1.154 | 2.696 | 0.002 | 0.000 | 0.008 | 0.000 |
| H18 | 0.611 | 1.974 | 2.981 | 0.611 | 1.974 | 2.981 | -0.001 | -0.006 | 0.002 | 0.000 |
| H19 | 1.651 | 2.791 | 0.955 | 1.651 | 2.791 | 0.955 | 0.014 | -0.005 | 0.007 | 0.000 |
| H20 | 1.331 | 4.062 | -1.098 | 1.331 | 4.062 | -1.098 | 0.011 | 0.007 | -0.007 | 0.000 |
| H21 | 2.079 | -1.283 | -0.086 | 2.079 | -1.283 | -0.086 | -0.012 | 0.032 | 0.035 | 0.000 |
| H22 | 1.131 | -2.565 | -1.945 | 1.131 | -2.565 | -1.945 | 0.001 | -0.003 | -0.005 | 0.000 |
| H23 | -2.426 | -2.332 | -3.038 | -2.426 | -2.332 | -3.038 | 0.013 | -0.005 | 0.003 | 0.000 |
| H24 | -0.799 | -2.763 | -3.568 | -0.799 | -2.763 | -3.568 | 0.015 | 0.004 | -0.001 | 0.000 |
| H25 | -1.649 | -3.782 | -2.413 | -1.649 | -3.782 | -2.413 | 0.006 | 0.000 | -0.001 | 0.000 |
| H26 | -2.764 | -1.109 | -0.964 | -2.764 | -1.109 | -0.964 | -0.055 | -0.093 | -0.136 | 0.000 |
| H27 | -1.828 | 0.172 | 0.892 | -1.828 | 0.172 | 0.892 | -2.312 | 2.169 | 2.080 | 0.000 |

Sum of the work: 0.301 eV. Energy above the relaxed shape: 0.290 eV